Bond dissociation enthalpy by substituent, computed (gas phase, 298.15 K, ±0.5 kcal/mol)

{"substituent": "tert-butyl", "molecule": "CC(C)(C)CNc1ccccc1", "product": "CC(C)(C)CNc1c[c]ccc1 + [H]", "bond_dissociation_enthalpy_kcal_per_mol": 112.2}
{"substituent": "cyclopropyl", "molecule": "c1ccc(NCC2CC2)cc1", "product": "[c]1cccc(NCC2CC2)c1 + [H]", "bond_dissociation_enthalpy_kcal_per_mol": 112.2}
{"substituent": "acetoxy", "molecule": "CC(=O)OCNc1ccccc1", "product": "CC(=O)OCNc1c[c]ccc1 + [H]", "bond_dissociation_enthalpy_kcal_per_mol": 112.4}
{"substituent": "hydroxy", "molecule": "OCNc1ccccc1", "product": "OCNc1c[c]ccc1 + [H]", "bond_dissociation_enthalpy_kcal_per_mol": 112.5}
{"substituent": "methylsulfonyl", "molecule": "CS(=O)(=O)CNc1ccccc1", "product": "CS(=O)(=O)CNc1c[c]ccc1 + [H]", "bond_dissociation_enthalpy_kcal_per_mol": 112.6}